**Enthalpies of homolysis of O=C(O)C1CCCCS1 (computed, gas phase, 298.15 K, some bonds left out, from a machine-learned potential, ±0.5 kcal/mol)**

{"bond": "C-O", "radicals_formed": "O=[C]C1CCCCS1 + hydroxyl radical, [OH]", "enthalpy_of_homolysis_kcal_per_mol": 107.1}
{"bond": "C-C", "radicals_formed": "O=[C]O + [CH]1CCCCS1", "enthalpy_of_homolysis_kcal_per_mol": 83.2}
{"bond": "O-H", "radicals_formed": "[O]C(=O)C1CCCCS1 + hydrogen atom, [H]", "enthalpy_of_homolysis_kcal_per_mol": 106.8}
{"bond": "C-H", "radicals_formed": "O=C(O)C1[CH]CCCS1 + hydrogen atom, [H]", "enthalpy_of_homolysis_kcal_per_mol": 98.4}
{"bond": "C-H", "radicals_formed": "O=C(O)C1C[CH]CCS1 + hydrogen atom, [H]", "enthalpy_of_homolysis_kcal_per_mol": 98.2}
{"bond": "C-H", "radicals_formed": "O=C(O)C1CC[CH]CS1 + hydrogen atom, [H]", "enthalpy_of_homolysis_kcal_per_mol": 98.6}
{"bond": "C-H", "radicals_formed": "O=C(O)C1CCC[CH]S1 + hydrogen atom, [H]", "enthalpy_of_homolysis_kcal_per_mol": 93.4}